## Calculated isomers (isolated molecules, 298.15 K)

### C10H15N5O4 (±1.2 kJ/mol)

isomer	relative enthalpy (kJ/mol)
COC(=O)[C@]1(N)c2nnnc(N(C)C)c2O[C@@H]1OC	0
COC(=O)[C@]1(N)c2nnnc(N(C)C)c2O[C@H]1OC	2

### C7H9P (±1.5 kJ/mol)

isomer	relative enthalpy (kJ/mol)
C[P@H]c1ccccc1	0
PCc1ccccc1	8
C#CC[P@H]CC#CC	322
C#C[C@H]1C=C1P(C)C	370

### C14H17NO (±1.1 kJ/mol)

isomer	relative enthalpy (kJ/mol)
C=C(CO/C=C\C1CCC1)c1ccncc1	0
C=C(CO/C=C/C1CCC1)c1ccncc1	3

### C10H11ClN6O2S (±4 kJ/mol)

isomer	relative enthalpy (kJ/mol)
NS(=O)(=O)c1[nH]ncc1C[C@H]1Cc2nnncc2[C@@H]1Cl	0
CNS(=O)(=O)[C@H]1CC[C@H](C#N)N1C#Cc1nc(Cl)n[nH]1	58